Computed conformers of C=C[C@@H](N/C=C/B(O)O)c1ccncc1 (isolated molecules, atoms numbered as in the SMILES, hydrogens last, machine-learned potential, ±0.1 kcal/mol):

conformer	shape	relative energy (kcal/mol)
1	C1-C2-C3-N4 118°; C2-C3-N4-C5 -164°; C3-N4-C5-C6 -13°; C5-C6-B7-O8 -179°; C6-B7-O8-H23 -1°	0.00
2	C1-C2-C3-N4 -4°; C2-C3-N4-C5 -83°; C3-N4-C5-C6 14°; C5-C6-B7-O8 0°; C6-B7-O8-H23 -179°	0.60
3	C1-C2-C3-N4 117°; C2-C3-N4-C5 -162°; C3-N4-C5-C6 -14°; C5-C6-B7-O8 -176°; C6-B7-O8-H23 -180°	1.85